# Conformers, computed (gas phase, atoms numbered as in the SMILES, hydrogens last, machine-learned potential, ±0.1 kcal/mol)

## O=[N+]([O-])c1nc(S)c[nH]1

conformer  shape                              relative energy (kcal/mol)
1          O1-N2-C4-N5 1°; N5-C6-S7-H10 0°    0.00
2          O1-N2-C4-N5 0°; N5-C6-S7-H10 179°  0.89

## CC(=O)c1cccc(C(F)(F)F)n1

conformer  shape                                 relative energy (kcal/mol)
1          C1-C2-C4-C5 179°; C7-C8-C9-F10 -120°  0.00
2          C1-C2-C4-C5 2°; C7-C8-C9-F10 5°       6.26

## C[C@@H]1CCN[C@@](N)(OCc2cccc3cccnc23)C1

conformer  shape                                                                                                                              relative energy (kcal/mol)
1          N5-C6-N7-H30 176°; N5-C6-O8-C9 -67°; C6-O8-C9-C10 166°; O8-C9-C10-C11 -2°; C1 on C2 axial; N7 on C6 axial; O8 on C6 equatorial     0.00
2          N5-C6-N7-H30 160°; N5-C6-O8-C9 -67°; C6-O8-C9-C10 -152°; O8-C9-C10-C11 -106°; C1 on C2 axial; N7 on C6 axial; O8 on C6 equatorial  0.67
3          N5-C6-N7-H30 161°; N5-C6-O8-C9 -64°; C6-O8-C9-C10 -154°; O8-C9-C10-C11 -104°; C1 on C2 axial; N7 on C6 axial; O8 on C6 equatorial  0.67
4          N5-C6-N7-H30 -177°; N5-C6-O8-C9 176°; C6-O8-C9-C10 162°; O8-C9-C10-C11 -3°; C1 on C2 axial; N7 on C6 axial; O8 on C6 equatorial    1.29
5          N5-C6-N7-H30 176°; N5-C6-O8-C9 -47°; C6-O8-C9-C10 -66°; O8-C9-C10-C11 111°; C1 on C2 axial; N7 on C6 axial; O8 on C6 equatorial    2.94

## C[C@@H]1CCN[C@](N)(OCc2cccc3cccnc23)C1

conformer  shape                                                                                                                                                                   relative energy (kcal/mol)
1          N5-C6-N7-H30 -173°; N5-C6-O8-C9 69°; C6-O8-C9-C10 102°; O8-C9-C10-C11 8°; C1 on C2 equatorial; N7 on C6 axial; O8 on C6 equatorial                                      0.00
2          N5-C6-N7-H30 -56°; N5-C6-O8-C9 69°; C6-O8-C9-C10 100°; O8-C9-C10-C11 61°; C1 on C2 equatorial; N7 on C6 axial; O8 on C6 equatorial                                      0.16
3          N5-C6-N7-H30 -52°; N5-C6-O8-C9 54°; C6-O8-C9-C10 -109°; O8-C9-C10-C11 -10°; C1 on C2 equatorial; N7 on C6 axial; O8 on C6 equatorial                                    0.43
4          N5-C6-N7-H30 -174°; N5-C6-O8-C9 -39°; C6-O8-C9-C10 -77°; O8-C9-C10-C11 -73°; C1 on C2 equatorial; N7 on C6 axial; O8 on C6 equatorial; hydrogen bond N5-H···N18 2.14 Å  1.96
5          N5-C6-N7-H30 -55°; N5-C6-O8-C9 46°; C6-O8-C9-C10 64°; O8-C9-C10-C11 -111°; C1 on C2 equatorial; N7 on C6 axial; O8 on C6 equatorial                                     2.61

## CC(=O)Nc1cccc(Oc2cnc[nH]2)c1

conformer  shape                                                                        relative energy (kcal/mol)
1          C1-C2-N4-C5 -176°; C2-N4-C5-C6 1°; C8-C9-O10-C11 -172°; C9-O10-C11-C12 -98°  0.00
2          C1-C2-N4-C5 -178°; C2-N4-C5-C6 174°; C8-C9-O10-C11 -8°; C9-O10-C11-C12 99°   0.05
3          C1-C2-N4-C5 -179°; C2-N4-C5-C6 2°; C8-C9-O10-C11 -9°; C9-O10-C11-C12 103°    0.27
4          C1-C2-N4-C5 -176°; C2-N4-C5-C6 -2°; C8-C9-O10-C11 -9°; C9-O10-C11-C12 104°   0.29
5          C1-C2-N4-C5 -178°; C2-N4-C5-C6 179°; C8-C9-O10-C11 89°; C9-O10-C11-C12 -1°   1.34

## C#CCOC(=N)CNC(C)=O

conformer  shape                                                                                                                       relative energy (kcal/mol)
1          C2-C3-O4-C5 -178°; C3-O4-C5-N6 -1°; O4-C5-C7-N8 174°; C5-C7-N8-C9 102°; C7-N8-C9-C10 175°                                   0.00
2          C2-C3-O4-C5 179°; C3-O4-C5-N6 0°; O4-C5-C7-N8 101°; C5-C7-N8-C9 80°; C7-N8-C9-C10 -178°                                     0.69
3          C2-C3-O4-C5 178°; C3-O4-C5-N6 1°; O4-C5-C7-N8 -113°; C5-C7-N8-C9 -82°; C7-N8-C9-C10 -179°; hydrogen bond N6-H···O11 2.29 Å  0.75
4          C2-C3-O4-C5 80°; C3-O4-C5-N6 6°; O4-C5-C7-N8 89°; C5-C7-N8-C9 78°; C7-N8-C9-C10 -172°                                       1.12